Reaction energies, computed (gas phase, 298.15 K, machine-learned potential, ±0.03 eV)

reaction,type,reaction enthalpy (eV),ΔG (eV)
CC(=O)CC=CC(=O)CBr + hydrogen ([H][H]) = CC(=O)CCCC(=O)CBr,hydrogenation of the C=C bond,-1.295,-0.886
C#Cc1ccc(C)s1 + chlorine (ClCl) = C#Cc1cc(Cl)c(C)s1 + hydrogen chloride (Cl),chlorination of the aromatic ring,-1.222,-1.213
C=C(C1CC1)S(C)=O + bromine (BrBr) = CS(=O)C(Br)(CBr)C1CC1,addition of bromine to the C=C bond,-1.118,-0.595
CCC(=Nc1cccnc1)c1nnnn1C(C)C + chlorine (ClCl) = CC(C)n1nnnc1C(CCCl)=Nc1cccnc1 + hydrogen chloride (Cl),chlorination of a saturated carbon,-1.236,-1.171
C#CCC(=C)C1CO1 + water (O) = C#CCC(=C)C(O)CO,opening of the epoxide with water,-0.941,-0.473
CSC1CCN(C(=O)O)C(=O)C1 + chlorine (ClCl) = O=C(O)N1CCC(SCCl)CC1=O + hydrogen chloride (Cl),chlorination of a saturated carbon,-1.168,-1.119
COc1ccc(P(=O)(O)O)o1 + chlorine (ClCl) = COc1oc(P(=O)(O)O)cc1Cl + hydrogen chloride (Cl),chlorination of the aromatic ring,-1.036,-1.031